**Computed bond dissociation enthalpy by substituent (isolated molecules, 298.15 K, ±0.02 eV)**

| substituent | molecule | product | bond dissociation enthalpy (eV) |
| --- | --- | --- | --- |
| carboxy | N#CCOC(=N)CC(=O)O | N#CCOC(=N)[CH]C(=O)O + [H] | 3.953 |
| methyl | CCC(=N)OCC#N | C[CH]C(=N)OCC#N + [H] | 3.986 |
| oxiranyl | N#CCOC(=N)CC1CO1 | N#CCOC(=N)[CH]C1CO1 + [H] | 4.003 |
| vinyl | C=CCC(=N)OCC#N | C=C[CH]C(=N)OCC#N + [H] | 3.696 |
| H | CC(=N)OCC#N | [CH2]C(=N)OCC#N + [H] | 4.182 |